## Heats of reaction (computed, gas phase, 298.15 K, ±2 to 5 kJ/mol)

reaction	type	heat of reaction (kJ/mol)	ΔG (kJ/mol)	log10 K
CCCNC(=O)OCCC + ClCl ⇌ CCCOC(=O)NCC(C)Cl + Cl	chlorination of a saturated carbon	-136.9	-131.5	23.0
C=CCCC(=O)C=CC(C)(C)C + Cl ⇌ C=CCCC(=O)C(Cl)CC(C)(C)C	addition of hydrogen chloride to the C=C bond	-42.1	5.6	-1.0
CC(CS)[N+](=O)[O-] + ClCl ⇌ O=[N+]([O-])C(CS)CCl + Cl	chlorination of a saturated carbon	-104.7	-102.8	18.0
C=CCC=CS(C)(=O)=O + ClCl ⇌ C=CCC=CS(=O)(=O)CCl + Cl	chlorination of a saturated carbon	-96.4	-93.1	16.3
Cc1c(C(N)=O)cccc1-c1ccccc1 + ClCl ⇌ NC(=O)c1cccc(-c2ccccc2)c1CCl + Cl	chlorination of a saturated carbon	-118.8	-115.2	20.2
Nc1ccc([N+](=O)[O-])o1 + ClCl ⇌ Nc1cc(Cl)c([N+](=O)[O-])o1 + Cl	chlorination of the aromatic ring	-98.5	-96.8	17.0
NS(=O)(=O)c1cc2cncnc2c(Cc2ccsn2)c1S + ClCl ⇌ NS(=O)(=O)c1cc2cnc(Cl)nc2c(Cc2ccsn2)c1S + Cl	chlorination of the aromatic ring	-123.2	-121.6	21.3
CCNc1cccc(CN)c1 + O[N+](=O)[O-] ⇌ CCNc1cc(CN)cc([N+](=O)[O-])c1 + O	nitration of the aromatic ring with nitric acid	-135.1	-128.9	22.6